## Reaction enthalpies from bond strengths, calculated (gas phase, 298.15 K, bond dissociation enthalpies in kJ/mol, machine-learned potential, ±2 kJ/mol)

CC(CCC(=O)O)OS(=O)(=O)O + C → CC + O=C(O)CCCOS(=O)(=O)O
Broken: C-C in CC(CCC(=O)O)OS(=O)(=O)O 388, C-H in C 438
Formed: C-C in CC 377, C-H in O=C(O)CCCOS(=O)(=O)O 416
ΔH = 826 - 793 = 33 kJ/mol